Isomers of C2BrFN2O (calculated, gas phase, 298.15 K, from a machine-learned potential, ±1.4 kJ/mol)

isomer,enthalpy above the lowest of these (kJ/mol)
Fc1nc(Br)no1,0
Fc1nnoc1Br,87